Calculated enthalpies of isomers (gas phase, 298.15 K)

**C9H7NO2 (±2 kJ/mol)**

{"isomer": "Oc1cc(-c2ccccc2)no1", "relative_enthalpy_kj_per_mol": 89.7}
{"isomer": "CC#Cc1cccc([N+](=O)[O-])c1", "relative_enthalpy_kj_per_mol": 356.9}
{"isomer": "N#Cc1cccc(C(=O)CO)c1", "relative_enthalpy_kj_per_mol": 0.0}
{"isomer": "N#Cc1ccc([C@@H]2COO2)cc1", "relative_enthalpy_kj_per_mol": 337.8}
{"isomer": "C#CCc1ccc([N+](=O)[O-])cc1", "relative_enthalpy_kj_per_mol": 384.9}

**C9H8N2O3 (±3 kJ/mol)**

{"isomer": "N#Cc1ccc(CCO[N+](=O)[O-])cc1", "relative_enthalpy_kj_per_mol": 336.5}
{"isomer": "N#CCOC(=O)OCc1ccncc1", "relative_enthalpy_kj_per_mol": 0.0}

**C12H27N3OP2SSi (±1.3 kJ/mol)**

{"isomer": "CP(C)[C@@H](S)[P@](CCO)c1ccnn1[Si](C)(C)CCN", "relative_enthalpy_kj_per_mol": 0.0}
{"isomer": "CP(C)[C@@H](S)[P@@](CCO)c1ccnn1[Si](C)(C)CCN", "relative_enthalpy_kj_per_mol": 9.5}

**C12H15Cl (±1 kJ/mol)**

{"isomer": "C/C(=C/c1ccc(Cl)cc1)C(C)C", "relative_enthalpy_kj_per_mol": 0.6}
{"isomer": "C/C(=C\\c1ccc(Cl)cc1)C(C)C", "relative_enthalpy_kj_per_mol": 0.0}

**C17H28ClNOS (±1.3 kJ/mol)**

{"isomer": "OC[C@@](CCl)(NC[C@@]12CCC[C@H]1C[C@H]1C[C@H]12)[C@@H]1CCSC1", "relative_enthalpy_kj_per_mol": 22.4}
{"isomer": "OC[C@@](CCl)(NC[C@@]12CCC[C@H]1C[C@@H]1C[C@@H]12)[C@@H]1CCSC1", "relative_enthalpy_kj_per_mol": 0.0}

**C16H30NO2PS (±4 kJ/mol)**

{"isomer": "CP(C)[C@@H]1CC[C@@H]([C@H](O)[C@@H]2CCC[C@@H](/C=N/O)CC2)SC1", "relative_enthalpy_kj_per_mol": 148.5}
{"isomer": "CC[C@@]12C[C@@H](C(=O)OC)CSCC[C@H]1[C@@H](P(C)C)[C@H](N)C2", "relative_enthalpy_kj_per_mol": 0.0}

**C6H6ClN7O2S (±1.1 kJ/mol)**

{"isomer": "CS(=O)(=O)c1[nH]ncc1/N=C/n1nnc(Cl)n1", "relative_enthalpy_kj_per_mol": 0.0}
{"isomer": "CS(=O)(=O)c1[nH]ncc1/N=C\\n1nnc(Cl)n1", "relative_enthalpy_kj_per_mol": 7.6}

**C7H11NO2 (±0.8 kJ/mol)**

{"isomer": "CC(C)/C=N/C(=O)CC=O", "relative_enthalpy_kj_per_mol": 0.0}
{"isomer": "CC(C)/C=N\\C(=O)CC=O", "relative_enthalpy_kj_per_mol": 3.0}